Bonds broken and formed, calculated (isolated molecules, 298.15 K, bond dissociation enthalpies in kJ/mol, machine-learned potential, ±2 kJ/mol):

CC(=O)C(O)c1ccc(N)cc1 + S → CS + Nc1ccc(C(O)C=O)cc1
Broken: C-C in CC(=O)C(O)c1ccc(N)cc1 371.5, S-H in S 380.5
Formed: C-S in CS 311.1, C-H in Nc1ccc(C(O)C=O)cc1 387.4
ΔH = 752.0 - 698.5 = 53.5 kJ/mol